Reaction enthalpies from bond strengths (computed, isolated molecules, 298.15 K, bond dissociation enthalpies in kJ/mol, ±2 kJ/mol)

O=[N+]([O-])OCCS + hydrogen chloride, Cl -> O=[N+]([O-])OCCl + methanethiol, CS: ΔH 41 kJ/mol
  broken: C-C in O=[N+]([O-])OCCS 350, Cl-H in hydrogen chloride, Cl 431
  formed: C-Cl in O=[N+]([O-])OCCl 343, C-H in methanethiol, CS 397

CC(C)C1COC(O)C1 + methane, C -> COC1CC(C(C)C)CO1 + hydrogen, [H][H]: ΔH 95 kJ/mol
  broken: O-H in CC(C)C1COC(O)C1 444, C-H in methane, C 438
  formed: O-C in COC1CC(C(C)C)CO1 352, H-H in hydrogen, [H][H] 435